# Conformers (calculated, gas phase, atoms numbered as in the SMILES, hydrogens last, ±0.4 kJ/mol)

## O[C@H]1[C@H](C(F)(F)F)CN[C@@]2(O)[C@H]1[C@@]2(Cl)CCC[C@@H]1CCCSC1

{"conformer": "1", "shape": "H24-O1-C2-C3 -62°; C2-C3-C4-F5 -65°; N9-C10-O11-H30 -136°; C12-C13-C15-C16 -59°; C13-C15-C16-C17 -56°; hydrogen bond O1-H···O11 2.04 Å", "relative_energy_kj_per_mol": 0.00}
{"conformer": "2", "shape": "H24-O1-C2-C3 173°; C2-C3-C4-F5 55°; N9-C10-O11-H30 146°; C12-C13-C15-C16 127°; C13-C15-C16-C17 61°; hydrogen bond O11-H···O1 2.00 Å", "relative_energy_kj_per_mol": 10.69}
{"conformer": "3", "shape": "H24-O1-C2-C3 171°; C2-C3-C4-F5 175°; N9-C10-O11-H30 151°; C12-C13-C15-C16 -75°; C13-C15-C16-C17 -179°; hydrogen bond O11-H···O1 2.07 Å", "relative_energy_kj_per_mol": 11.09}
{"conformer": "4", "shape": "H24-O1-C2-C3 70°; C2-C3-C4-F5 -67°; N9-C10-O11-H30 -179°; C12-C13-C15-C16 145°; C13-C15-C16-C17 -170°", "relative_energy_kj_per_mol": 11.40}
{"conformer": "5", "shape": "H24-O1-C2-C3 69°; C2-C3-C4-F5 -66°; N9-C10-O11-H30 -176°; C12-C13-C15-C16 -62°; C13-C15-C16-C17 -62°", "relative_energy_kj_per_mol": 12.28}

## O[C@H]1[C@@H](C(F)(F)F)CN[C@@]2(O)[C@H]1[C@@]2(Cl)CCC[C@H]1CCCSC1

{"conformer": "1", "shape": "H24-O1-C2-C3 175°; C2-C3-C4-F5 -47°; N9-C10-O11-H30 106°; C12-C13-C15-C16 159°; C13-C15-C16-C17 -57°; O1 on C2 axial; C4 on C3 equatorial; O11 on C10 axial; C13 on C10 equatorial; C13 on C12 equatorial; C17 on C18 equatorial; hydrogen bond O11-H···O1 1.83 Å", "relative_energy_kj_per_mol": 0.00}
{"conformer": "2", "shape": "H24-O1-C2-C3 -71°; C2-C3-C4-F5 74°; N9-C10-O11-H30 -135°; C12-C13-C15-C16 158°; C13-C15-C16-C17 -57°; hydrogen bond O1-H···O11 1.88 Å", "relative_energy_kj_per_mol": 2.67}
{"conformer": "3", "shape": "H24-O1-C2-C3 -69°; C2-C3-C4-F5 74°; N9-C10-O11-H30 -144°; C12-C13-C15-C16 151°; C13-C15-C16-C17 -174°; hydrogen bond O1-H···O11 1.89 Å", "relative_energy_kj_per_mol": 7.95}
{"conformer": "4", "shape": "H24-O1-C2-C3 -69°; C2-C3-C4-F5 -166°; N9-C10-O11-H30 -143°; C12-C13-C15-C16 -87°; C13-C15-C16-C17 64°; hydrogen bond O1-H···O11 1.89 Å", "relative_energy_kj_per_mol": 9.28}
{"conformer": "5", "shape": "H24-O1-C2-C3 -70°; C2-C3-C4-F5 -48°; N9-C10-O11-H30 -144°; C12-C13-C15-C16 -87°; C13-C15-C16-C17 61°; hydrogen bond O1-H···O11 1.89 Å", "relative_energy_kj_per_mol": 13.20}